# Calculated vibrations (gas phase, harmonic)

## CC[C@@H](CC(F)(F)F)C(=O)NCc1ccccc1, C13H16F3NO

Harmonic vibrations (cm^-1): 6, 23, 37, 42, 50, 70, 82, 121, 155, 182, 200, 238, 258, 265, 292, 336, 378, 391, 410, 410, 462, 485, 520, 540, 578, 606, 628, 665, 692, 712, 754, 765, 787, 825, 855, 860, 863, 915, 931, 974, 991, 1008, 1012, 1018, 1036, 1050, 1072, 1083, 1106, 1116, 1130, 1169, 1173, 1200, 1204, 1223, 1239, 1270, 1272, 1296, 1308, 1332, 1348, 1360, 1367, 1390, 1404, 1424, 1428, 1482, 1486, 1492, 1500, 1510, 1515, 1534, 1557, 1635, 1655, 1744, 3038, 3040, 3044, 3058, 3084, 3084, 3116, 3118, 3122, 3142, 3168, 3181, 3189, 3198, 3208, 3642
Zero-point energy: 7.497 eV
Entropy at 298.15 K (vibrations below 60 cm^-1 counted as 60): 571.1 J/(mol K)
Rotational constants (GHz): 0.636, 0.240, 0.194

## CC[C@@H](CS)C(=O)NCC(C)(C)C, C10H21NOS

Harmonic vibrations (cm^-1): 16, 45, 56, 71, 103, 128, 154, 168, 216, 240, 248, 256, 265, 274, 281, 287, 301, 343, 364, 372, 403, 422, 528, 583, 589, 652, 686, 756, 766, 790, 796, 849, 903, 928, 952, 954, 960, 968, 996, 1003, 1053, 1065, 1085, 1108, 1131, 1161, 1218, 1245, 1254, 1267, 1295, 1304, 1315, 1323, 1344, 1367, 1392, 1393, 1402, 1404, 1419, 1432, 1469, 1477, 1484, 1489, 1494, 1497, 1509, 1511, 1513, 1514, 1524, 1581, 1732, 2705, 3020, 3024, 3030, 3035, 3037, 3042, 3055, 3070, 3081, 3095, 3099, 3100, 3103, 3107, 3107, 3113, 3117, 3119, 3123, 3584
Zero-point energy: 8.196 eV
Entropy at 298.15 K (vibrations below 60 cm^-1 counted as 60): 535.7 J/(mol K)
Rotational constants (GHz): 1.116, 0.394, 0.335

## CC[C@@H](S)C(=O)NCS, C5H11NOS2

Harmonic vibrations (cm^-1): 37, 52, 81, 100, 173, 186, 226, 254, 274, 280, 331, 369, 425, 443, 588, 632, 689, 726, 776, 812, 823, 870, 909, 954, 1045, 1071, 1094, 1134, 1146, 1234, 1259, 1286, 1304, 1335, 1349, 1373, 1426, 1465, 1495, 1507, 1509, 1547, 1737, 2696, 2705, 3040, 3047, 3083, 3103, 3108, 3126, 3129, 3168, 3591
Zero-point energy: 4.347 eV
Entropy at 298.15 K (vibrations below 60 cm^-1 counted as 60): 446.0 J/(mol K)
Rotational constants (GHz): 1.704, 0.674, 0.548

## CCC[C@@H](C(=O)NCS(C)(=O)=O)c1ccccc1, C13H19NO3S

Harmonic vibrations (cm^-1): 19, 26, 45, 50, 51, 72, 99, 100, 143, 180, 194, 211, 224, 253, 263, 284, 300, 321, 350, 389, 411, 450, 457, 471, 508, 531, 540, 591, 626, 698, 707, 714, 736, 754, 775, 809, 830, 862, 887, 911, 916, 938, 969, 973, 991, 1004, 1009, 1019, 1032, 1050, 1080, 1096, 1106, 1127, 1154, 1170, 1175, 1202, 1206, 1222, 1241, 1245, 1298, 1306, 1321, 1343, 1356, 1359, 1372, 1377, 1387, 1403, 1418, 1446, 1454, 1462, 1488, 1493, 1497, 1509, 1515, 1530, 1541, 1631, 1650, 1750, 3032, 3035, 3040, 3053, 3059, 3077, 3080, 3102, 3106, 3116, 3160, 3164, 3168, 3176, 3182, 3192, 3199, 3209, 3620
Zero-point energy: 8.397 eV
Entropy at 298.15 K (vibrations below 60 cm^-1 counted as 60): 589.5 J/(mol K)
Rotational constants (GHz): 0.566, 0.259, 0.213

## CCC[C@@H](Cl)C(=O)NCC(=O)OC, C8H14ClNO3

Harmonic vibrations (cm^-1): 16, 42, 52, 67, 79, 91, 138, 148, 170, 188, 194, 239, 250, 275, 310, 329, 395, 463, 504, 573, 592, 620, 689, 725, 770, 799, 880, 899, 917, 994, 1024, 1024, 1037, 1079, 1126, 1143, 1179, 1186, 1219, 1246, 1247, 1251, 1271, 1278, 1299, 1340, 1349, 1410, 1417, 1419, 1478, 1484, 1497, 1498, 1500, 1508, 1509, 1516, 1565, 1725, 1801, 3034, 3036, 3049, 3058, 3070, 3075, 3091, 3099, 3113, 3115, 3118, 3155, 3187, 3604
Zero-point energy: 6.065 eV
Entropy at 298.15 K (vibrations below 60 cm^-1 counted as 60): 527.1 J/(mol K)
Rotational constants (GHz): 1.122, 0.303, 0.286